**Reaction thermochemistry, computed (gas phase, 298.15 K, ±3 kJ/mol)**

reaction: ΔH (kJ/mol)
COC(=O)c1ccccc1OC(C)=O + C -> CC + COC(=O)c1ccccc1OC=O: 47
COC(=O)c1ccccc1OC(C)=O + O[N+](=O)[O-] -> COC(=O)c1c(OC(C)=O)cccc1[N+](=O)[O-] + O: -101
COC(=O)c1ccccc1OC(C)=O + O[N+](=O)[O-] -> COC(=O)c1ccc([N+](=O)[O-])cc1OC(C)=O + O: -120
COC(=O)c1ccccc1OC(C)=O + ClCl -> CC(=O)Oc1ccccc1C(=O)OCCl + Cl: -112
COC(=O)c1ccccc1S + ClCl -> COC(=O)c1c(S)cccc1Cl + Cl: -103
COC(=O)c1ccccc1S + O -> CO + O=C(O)c1ccccc1S: 21
COC(=O)c1ccccc1S + C -> COC=O + Cc1ccccc1S: 36
COC(=O)c1ccccc1S + ClCl -> COC(=O)c1ccc(Cl)cc1S + Cl: -122
COc1ccccc1-c1ccccc1 + ClCl -> COc1ccccc1-c1ccccc1Cl + Cl: -122
COc1ccccc1-c1ccccc1 + ClCl -> ClCOc1ccccc1-c1ccccc1 + Cl: -128
COc1ccccc1-c1ccccc1 + O[N+](=O)[O-] -> COc1ccc([N+](=O)[O-])cc1-c1ccccc1 + O: -133
COc1ccccc1-c1ccccc1 + O[N+](=O)[O-] -> COc1cc([N+](=O)[O-])ccc1-c1ccccc1 + O: -131
COc1ccccc1Br + ClCl -> COc1c(Cl)cccc1Br + Cl: -109
COc1ccccc1Br + ClCl -> COc1cccc(Cl)c1Br + Cl: -114
COc1ccccc1Br + O[N+](=O)[O-] -> COc1cccc([N+](=O)[O-])c1Br + O: -97
COc1ccccc1Br + O[N+](=O)[O-] -> COc1ccc([N+](=O)[O-])cc1Br + O: -127
COc1ccccc1C + O[N+](=O)[O-] -> COc1c(C)cccc1[N+](=O)[O-] + O: -99
COc1ccccc1C + ClCl -> COc1cc(Cl)ccc1C + Cl: -124
COc1ccccc1C + ClCl -> Cc1ccccc1OCCl + Cl: -126
COc1ccccc1C + O[N+](=O)[O-] -> COc1cccc([N+](=O)[O-])c1C + O: -115
COc1ccccc1C#N + ClCl -> N#Cc1ccccc1OCCl + Cl: -122
COc1ccccc1C#N + O -> COc1ccccc1C(N)=O: -77
COc1ccccc1C#N + O[N+](=O)[O-] -> COc1c(C#N)cccc1[N+](=O)[O-] + O: -91
COc1ccccc1C#N + O[N+](=O)[O-] -> COc1cc([N+](=O)[O-])ccc1C#N + O: -120
COc1ccccc1C(C)C + ClCl -> COc1ccc(Cl)cc1C(C)C + Cl: -121
COc1ccccc1C(C)C + C -> CC + CCc1ccccc1OC: 14
COc1ccccc1C(C)C + O[N+](=O)[O-] -> COc1ccc([N+](=O)[O-])cc1C(C)C + O: -136
COc1ccccc1C(C)C + O[N+](=O)[O-] -> COc1cc([N+](=O)[O-])ccc1C(C)C + O: -131
COc1ccccc1C(F)(F)F + C -> COc1ccccc1C + FC(F)F: 14
COc1ccccc1C(F)(F)F + O[N+](=O)[O-] -> COc1cccc([N+](=O)[O-])c1C(F)(F)F + O: -83
COc1ccccc1C(F)(F)F + ClCl -> COc1cc(Cl)ccc1C(F)(F)F + Cl: -122
COc1ccccc1C(F)(F)F + ClCl -> FC(F)(F)c1ccccc1OCCl + Cl: -123
COc1ccccc1C(N)=O + O[N+](=O)[O-] -> COc1ccc([N+](=O)[O-])cc1C(N)=O + O: -126
COc1ccccc1C(N)=O + O[N+](=O)[O-] -> COc1cccc([N+](=O)[O-])c1C(N)=O + O: -93
COc1ccccc1C(N)=O + ClCl -> COc1ccc(Cl)cc1C(N)=O + Cl: -119
COc1ccccc1C(N)=O + C -> COc1ccccc1C + NC=O: 35
COc1ccccc1C1CC1 + O[N+](=O)[O-] -> COc1c(C2CC2)cccc1[N+](=O)[O-] + O: -104
COc1ccccc1C1CC1 + ClCl -> ClCOc1ccccc1C1CC1 + Cl: -127
COc1ccccc1C1CC1 + [H][H] -> COc1ccccc1C(C)C: -156
COc1ccccc1C1CC1 + O[N+](=O)[O-] -> COc1cc([N+](=O)[O-])ccc1C1CC1 + O: -133
COc1ccccc1C=O + C#N -> COc1ccccc1C(O)C#N: -48
COc1ccccc1C=O + NO -> COc1ccccc1C=NO + O: -53
COc1ccccc1C=O + O[N+](=O)[O-] -> COc1ccc([N+](=O)[O-])cc1C=O + O: -125
COc1ccccc1C=O + ClCl -> COc1cccc(Cl)c1C=O + Cl: -100
COc1ccccc1CO + ClCl -> OCc1ccccc1OCCl + Cl: -124
COc1ccccc1CO + ClCl -> COc1ccc(Cl)cc1CO + Cl: -121
COc1ccccc1CO + O[N+](=O)[O-] -> COc1cccc([N+](=O)[O-])c1CO + O: -115
COc1ccccc1CO -> COc1ccccc1C=O + [H][H]: 66